Bonds broken and formed, computed (gas phase, 298.15 K, bond dissociation enthalpies in kJ/mol, ±2 kJ/mol):

NCc1ccnc(N)c1 + Cl -> Nc1cc(CCl)ccn1 + N
Broken: C-N in NCc1ccnc(N)c1 312, Cl-H in Cl 431
Formed: C-Cl in Nc1cc(CCl)ccn1 302, N-H in N 449
ΔH = 743 - 751 = -8 kJ/mol